## Computed bonds broken and formed (isolated molecules, 298.15 K, bond dissociation enthalpies in kJ/mol, ±2 kJ/mol)

CP(C)(=O)CCC(=O)O + C → CC(=O)CCP(C)(C)=O + O; broken C-O in CP(C)(=O)CCC(=O)O 464.4, C-H in C 438.0; formed C-C in CC(=O)CCP(C)(C)=O 360.9, O-H in O 496.4; ΔH 902.4 - 857.3 = 45.1 kJ/mol

CP(C)(=O)CCCl + [H][H] → Cl + CCP(C)(C)=O; broken Cl-C in CP(C)(=O)CCCl 348.4, H-H in [H][H] 435.4; formed Cl-H in Cl 431.1, C-H in CCP(C)(C)=O 420.7; ΔH 783.8 - 851.8 = -68.0 kJ/mol